Proton affinities of CC(=O)NN1CCC(c2ccccc2)CC1, calculated (gas phase, 298.15 K, from a machine-learned potential, ±0.6 kcal/mol)

ion formed: atom | proton affinity (kcal/mol)
- CC(=O)N[NH+]1CCC(c2ccccc2)CC1: N | 227.0
- CC(=[OH+])NN1CCC(c2ccccc2)CC1: O | 223.4